Effects of one substituent (computed, gas phase, 298.15 K, ±0.02 eV)

**Bond dissociation enthalpy**

substituent: molecule; product; bond dissociation enthalpy (eV)
2-furyl: CC(=O)NCC(N)c1ccco1; CC(=O)NC[CH]c1ccco1 + [NH2]; 3.186
phenyl: CC(=O)NCC(N)c1ccccc1; CC(=O)NC[CH]c1ccccc1 + [NH2]; 3.441
H: CC(=O)NCCN; [CH2]CNC(C)=O + [NH2]; 3.813
carboxymethyl: CC(=O)NCC(N)CC(=O)O; CC(=O)NC[CH]CC(=O)O + [NH2]; 3.853
fluoromethyl: CC(=O)NCC(N)CF; CC(=O)NC[CH]CF + [NH2]; 3.866
propargyl: C#CCC(N)CNC(C)=O; C#CC[CH]CNC(C)=O + [NH2]; 3.887

**Hydration of the carbonyl group with O**

substituent: molecule; product; reaction enthalpy (eV)
amino: NCC(=O)C1CC1; NCC(O)(O)C1CC1; -0.269
methylthio: CSCC(=O)C1CC1; CSCC(O)(O)C1CC1; -0.223
4-methoxyphenyl: COc1ccc(CC(=O)C2CC2)cc1; COc1ccc(CC(O)(O)C2CC2)cc1; -0.203
isopropenyl: C=C(C)CC(=O)C1CC1; C=C(C)CC(O)(O)C1CC1; -0.192
ethynyl: C#CCC(=O)C1CC1; C#CCC(O)(O)C1CC1; -0.185
H: acetylcyclopropane, CC(=O)C1CC1; CC(O)(O)C1CC1; -0.136